Relaxed molecules, computed positions (pm). Atoms in the order of the SMILES, hydrogens last

**O=C(CC(=O)c1cccs1)OC(F)(F)F**

20
O=C(CC(=O)c1cccs1)OC(F)(F)F
O 165.7 174.3 -31.7
C 103.3 129.9 59.5
C -38.7 161.9 96.5
C -127.0 37.7 105.3
O -181.1 7.5 209.6
C -143.9 -40.9 -17.0
C -95.4 -16.0 -143.5
C -134.0 -115.4 -236.4
C -210.6 -213.0 -178.1
S -236.6 -185.5 -11.9
O 153.7 38.4 149.9
C 282.3 -6.2 131.8
F 370.1 92.2 140.9
F 297.6 -66.5 15.2
F 305.9 -93.1 228.0
H -40.1 208.5 194.8
H -77.1 231.3 22.0
H -34.6 69.6 -168.7
H -106.5 -115.0 -340.7
H -253.0 -300.1 -225.3

Bonds of each atom but hydrogen, with their lengths:
O1: C2 119.1
C2: O1 119.1, C3 150.2, O11 138.1
C3: C2 150.2, C4 152.6, H16 108.8, H17 108.8
C4: C3 152.6, O5 121.3, C6 146.4
O5: C4 121.3
C6: C4 146.4, C7 137.7, S10 171.8
C7: C6 137.7, C8 141.4, H18 108.0
C8: C7 141.4, C9 137.1, H19 107.9
C9: C8 137.1, S10 170.5, H20 107.8
S10: C6 171.8, C9 170.5
O11: C2 138.1, C12 137.3
C12: O11 137.3, F13 132.2, F14 132.2, F15 131.8
F13: C12 132.2
F14: C12 132.2
F15: C12 131.8

Double bonds: O1=C2, C4=O5
Aromatic bonds: C6:C7, C6:S10, C7:C8, C8:C9, C9:S10

Angles: O1–C2–C3 127°, O1–C2–O11 124°, C3–C2–O11 109°, C2–C3–C4 113°, C3–C4–O5 121°, C3–C4–C6 117°, O5–C4–C6 122°, C4–C6–C7 129°, C4–C6–S10 119°, C7–C6–S10 112°, C6–C7–C8 112°, C7–C8–C9 112°, C8–C9–S10 113°, C6–S10–C9 91°, C2–O11–C12 118°, O11–C12–F13 112°, O11–C12–F14 112°, O11–C12–F15 107°, F13–C12–F14 109°, F13–C12–F15 109°, F14–C12–F15 109°

**CC(C)[C@@H](N)C(=O)NCC(N)=O**

27
CC(C)[C@@H](N)C(=O)NCC(N)=O
C 104.4 -149.5 -264.6
C 79.2 -53.9 -148.6
C 164.5 -90.5 -27.6
C -70.6 -46.0 -114.5
N -120.9 -172.1 -60.3
C -91.4 68.1 -15.8
O -72.5 184.7 -49.6
N -128.1 32.1 108.2
C -149.1 128.4 214.2
C -19.8 174.8 281.0
N 67.3 235.3 197.1
O 0.6 157.8 399.8
H 86.4 -253.4 -236.6
H 208.3 -143.0 -296.5
H 41.2 -125.8 -350.2
H 105.9 46.8 -180.9
H 152.4 -18.8 53.6
H 138.8 -189.2 10.6
H 269.9 -91.8 -55.5
H -122.8 -15.2 -205.5
H -220.1 -181.4 -78.0
H -76.1 -250.5 -105.6
H -131.6 -67.1 126.0
H -210.7 83.3 291.4
H -200.4 214.9 172.2
H 153.2 270.5 235.1
H 41.7 251.5 100.7

Bonds of each atom but hydrogen, with their lengths:
C1: C2 152.4, H13 109.1, H14 108.9, H15 109.0
C2: C1 152.4, C3 152.5, C4 153.8, H16 109.1
C3: C2 152.5, H17 109.0, H18 108.9, H19 109.0
C4: C2 153.8, N5 146.2, C6 152.3, H20 109.3
N5: C4 146.2, H21 101.2, H22 101.0
C6: C4 152.3, O7 122.9, N8 134.2
O7: C6 122.9
N8: C6 134.2, C9 144.7, H23 100.8
C9: N8 144.7, C10 152.8, H24 108.6, H25 109.0
C10: C9 152.8, N11 135.2, O12 121.7
N11: C10 135.2, H26 100.3, H27 101.0
O12: C10 121.7

Double bonds: C6=O7, C10=O12

Angles: C1–C2–C3 111°, C1–C2–C4 111°, C3–C2–C4 112°, C2–C4–N5 112°, C2–C4–C6 108°, N5–C4–C6 111°, C4–C6–O7 121°, C4–C6–N8 116°, O7–C6–N8 123°, C6–N8–C9 123°, N8–C9–C10 114°, C9–C10–N11 114°, C9–C10–O12 122°, N11–C10–O12 124°

**C=C[C@@H](CCO)OC(C)=N**

23
C=C[C@@H](CCO)OC(C)=N
C -288.9 -36.4 78.0
C -173.8 -36.9 144.5
C -38.1 -14.4 85.2
C 54.0 -132.7 111.9
C 196.3 -112.2 62.4
O 258.5 -0.4 121.7
O -53.7 5.5 -56.5
C 18.1 101.6 -116.3
C -23.6 115.7 -259.4
N 107.8 168.0 -55.0
H -382.2 -54.2 129.4
H -292.3 -18.4 -28.4
H -173.0 -55.6 251.3
H 5.5 75.9 127.8
H 56.4 -148.8 219.8
H 10.8 -221.8 65.7
H 256.0 -199.5 88.4
H 197.0 -103.8 -46.8
H 220.8 77.5 78.0
H -128.9 142.6 -264.2
H -11.4 20.3 -310.5
H 35.6 191.5 -309.7
H 149.4 236.2 -117.1

Bonds of each atom but hydrogen, with their lengths:
C1: C2 132.9, H11 108.0, H12 108.0
C2: C1 132.9, C3 149.8, H13 108.4
C3: C2 149.8, C4 152.3, O7 143.9, H14 108.9
C4: C3 152.3, C5 152.1, H15 109.1, H16 109.3
C5: C4 152.1, O6 141.0, H17 108.9, H18 109.5
O6: C5 141.0, H19 97.0
O7: C3 143.9, C8 134.0
C8: O7 134.0, C9 149.7, N10 127.3
C9: C8 149.7, H20 108.8, H21 108.9, H22 108.5
N10: C8 127.3, H23 101.2

Double bonds: C1=C2, C8=N10

Angles: C1–C2–C3 126°, C2–C3–C4 111°, C2–C3–O7 108°, C4–C3–O7 110°, C3–C4–C5 114°, C4–C5–O6 113°, C3–O7–C8 119°, O7–C8–C9 110°, O7–C8–N10 122°, C9–C8–N10 127°

**CP(C)NC(=S)Nc1ccc(N)cc1**

28
CP(C)NC(=S)Nc1ccc(N)cc1
C 221.1 -229.7 -106.0
P 127.1 -166.7 -250.7
C 8.4 -305.2 -267.6
N 33.0 -53.7 -157.8
C -53.7 33.4 -214.2
S -89.1 31.2 -377.0
N -113.0 122.7 -130.6
C -87.2 137.8 8.1
C 40.0 172.1 53.8
C 64.3 187.1 189.5
C -38.8 171.3 282.4
N -13.4 181.6 419.1
C -166.5 138.7 236.1
C -189.9 120.9 100.5
H 290.6 -153.6 -70.7
H 156.1 -260.5 -23.7
H 279.5 -315.9 -137.9
H -36.4 -332.3 -172.1
H -69.4 -276.1 -337.8
H 61.6 -391.4 -308.4
H 39.4 -53.8 -56.9
H -184.4 178.4 -174.2
H 119.6 187.7 -17.7
H 163.6 213.0 223.8
H -93.5 205.6 474.8
H 66.3 238.2 442.6
H -247.3 125.3 306.9
H -288.7 93.8 65.7

Bonds of each atom but hydrogen, with their lengths:
C1: P2 183.7, H15 108.9, H16 109.3, H17 108.9
P2: C1 183.7, C3 183.2, N4 173.9
C3: P2 183.2, H18 108.9, H19 108.8, H20 109.2
N4: P2 173.9, C5 135.2, H21 101.1
C5: N4 135.2, S6 166.6, N7 135.9
S6: C5 166.6
N7: C5 135.9, C8 141.9, H22 100.5
C8: N7 141.9, C9 139.4, C14 139.2
C9: C8 139.4, C10 138.7, H23 108.1
C10: C9 138.7, C11 139.7, H24 108.2
C11: C10 139.7, N12 139.4, C13 139.7
N12: C11 139.4, H25 100.5, H26 100.5
C13: C11 139.7, C14 138.8, H27 108.3
C14: C8 139.2, C13 138.8, H28 108.2

Double bond: C5=S6
Aromatic bonds: C8:C9, C8:C14, C9:C10, C10:C11, C11:C13, C13:C14

Angles: C1–P2–C3 98°, C1–P2–N4 95°, C3–P2–N4 101°, P2–N4–C5 123°, N4–C5–S6 122°, N4–C5–N7 117°, S6–C5–N7 121°, C5–N7–C8 126°, N7–C8–C9 121°, N7–C8–C14 120°, C9–C8–C14 119°, C8–C9–C10 120°, C9–C10–C11 121°, C10–C11–N12 121°, C10–C11–C13 119°, N12–C11–C13 121°, C11–C13–C14 121°, C8–C14–C13 121°

**CC(=O)CCOC(=O)OCc1ccccc1**

30
CC(=O)CCOC(=O)OCc1ccccc1
C -560.5 -74.5 28.6
C -433.7 -60.9 108.7
O -421.5 -109.7 218.9
C -321.6 17.5 44.5
C -200.4 26.5 134.4
O -101.4 114.0 77.3
C -26.8 58.9 -18.2
O -35.6 -54.3 -58.3
O 58.2 151.5 -62.2
C 153.0 104.9 -160.7
C 272.7 42.4 -95.5
C 375.4 123.3 -46.8
C 485.7 66.8 16.0
C 494.3 -71.3 30.2
C 392.4 -152.5 -18.3
C 281.8 -95.9 -80.9
H -633.7 -131.7 84.8
H -539.5 -123.9 -66.3
H -600.4 24.2 5.3
H -358.3 117.5 20.0
H -295.2 -30.4 -50.1
H -156.9 -71.5 151.7
H -225.7 71.7 229.7
H 103.1 35.2 -227.4
H 180.7 194.9 -214.8
H 368.6 230.7 -58.3
H 564.8 130.2 53.3
H 580.2 -115.5 78.7
H 398.8 -259.9 -7.3
H 201.5 -158.4 -117.4

Bonds of each atom but hydrogen, with their lengths:
C1: C2 150.6, H17 108.6, H18 109.0, H19 109.0
C2: C1 150.6, O3 121.1, C4 151.1
O3: C2 121.1
C4: C2 151.1, C5 151.2, H20 109.3, H21 109.3
C5: C4 151.2, O6 143.9, H22 108.6, H23 108.5
O6: C5 143.9, C7 133.1
C7: O6 133.1, O8 120.4, O9 133.2
O8: C7 120.4
O9: C7 133.2, C10 144.4
C10: O9 144.4, C11 150.0, H24 108.6, H25 108.6
C11: C10 150.0, C12 139.5, C16 139.4
C12: C11 139.5, C13 138.9, H26 108.2
C13: C12 138.9, C14 139.1, H27 108.0
C14: C13 139.1, C15 139.0, H28 108.1
C15: C14 139.0, C16 139.1, H29 108.2
C16: C11 139.4, C15 139.1, H30 108.1

Double bonds: C2=O3, C7=O8
Aromatic bonds: C11:C12, C11:C16, C12:C13, C13:C14, C14:C15, C15:C16

Angles: C1–C2–O3 122°, C1–C2–C4 116°, O3–C2–C4 121°, C2–C4–C5 112°, C4–C5–O6 111°, C5–O6–C7 115°, O6–C7–O8 126°, O6–C7–O9 108°, O8–C7–O9 126°, C7–O9–C10 115°, O9–C10–C11 111°, C10–C11–C12 120°, C10–C11–C16 121°, C12–C11–C16 119°, C11–C12–C13 120°, C12–C13–C14 120°, C13–C14–C15 120°, C14–C15–C16 120°, C11–C16–C15 120°

**COCCC(=O)O/N=C/C(F)(F)F**

21
COCCC(=O)O/N=C/C(F)(F)F
C 240.0 183.8 230.8
O 120.6 126.0 183.2
C 103.5 -5.3 231.0
C -18.6 -62.0 162.7
C 8.0 -82.9 15.9
O 108.9 -122.2 -33.0
O -106.3 -51.3 -55.2
N -93.3 -80.1 -191.5
C -195.7 -37.0 -252.5
C -204.7 -59.6 -400.6
F -216.0 57.7 -463.8
F -314.6 -130.4 -428.8
F -100.2 -123.6 -450.1
H 245.8 284.2 190.0
H 240.3 189.3 340.1
H 327.1 126.3 198.1
H 89.5 -5.0 339.7
H 191.3 -66.3 207.4
H -43.4 -159.6 204.9
H -104.1 3.7 176.5
H -278.1 14.9 -204.9

Bonds of each atom but hydrogen, with their lengths:
C1: O2 140.9, H14 108.5, H15 109.4, H16 109.4
O2: C1 140.9, C3 140.8
C3: O2 140.8, C4 151.0, H17 109.6, H18 109.5
C4: C3 151.0, C5 150.6, H19 109.2, H20 108.7
C5: C4 150.6, O6 118.8, O7 138.3
O6: C5 118.8
O7: C5 138.3, N8 139.9
N8: O7 139.9, C9 126.7
C9: N8 126.7, C10 150.1, H21 108.4
C10: C9 150.1, F11 133.7, F12 133.7, F13 132.2
F11: C10 133.7
F12: C10 133.7
F13: C10 132.2

Double bonds: C5=O6, N8=C9

Angles: C1–O2–C3 112°, O2–C3–C4 107°, C3–C4–C5 110°, C4–C5–O6 127°, C4–C5–O7 109°, O6–C5–O7 124°, C5–O7–N8 112°, O7–N8–C9 109°, N8–C9–C10 118°, C9–C10–F11 110°, C9–C10–F12 110°, C9–C10–F13 113°, F11–C10–F12 107°, F11–C10–F13 108°, F12–C10–F13 108°